## Tautomeric equilibria (computed, isolated molecules, 298.15 K, ±1.2 to 3 kJ/mol)

tautomer A	tautomer B	ΔH (A to B) (kJ/mol)	ΔG (A to B) (kJ/mol)	B at equilibrium (%)
O=CCC(CCO)=NO	O=CCC(CCO)N=O	65.9	68.5	<1
OC=CC(CCO)=NO	O=CCC(CCO)N=O	66.5	65.1	<1
O=NC(C=CO)CCO	O=CCC(CCO)N=O	-28.1	-28.8	>99
O=CC=C(CCO)NO	O=CCC(CCO)N=O	48.1	46.8	<1
O=CC=C(NO)c1cccs1	O=CCC(N=O)c1cccs1	60.2	53.8	<1
O=NC(C=CO)c1cccs1	O=CCC(N=O)c1cccs1	-29.8	-32.7	>99
OC=CC(=NO)c1cccs1	O=CCC(N=O)c1cccs1	73.2	67.5	<1
O=CCC(=NO)c1cccs1	O=CCC(N=O)c1cccs1	81.2	80.1	<1
OC=CC(=NO)c1ccncc1	O=CCC(N=O)c1ccncc1	64.3	57.8	<1
O=CCC(=NO)c1ccncc1	O=CCC(N=O)c1ccncc1	76.6	74.8	<1
O=CC=C(NO)c1ccncc1	O=CCC(N=O)c1ccncc1	56.3	49.7	<1
O=CCC(N=O)=C1C=CNC=C1	O=CCC(N=O)c1ccncc1	-9.9	-12.5	>99
O=CCC=NO	O=CCCN=O	60.0	60.0	<1
O=CC=CNO	O=CCCN=O	40.4	34.9	<1
O=NCC=CO	O=CCCN=O	-32.4	-36.2	>99
OC=CC=NO	O=CCCN=O	63.2	58.7	<1
ON=C(CBr)c1ccc(Cl)cc1	O=NC(CBr)c1ccc(Cl)cc1	76.7	73.5	<1
O=[N+]([O-])C(CC(F)(F)F)=NO	O=NC(CC(F)(F)F)[N+](=O)[O-]	58.1	54.9	<1
O=NC(CC(F)(F)F)=[N+]([O-])O	O=NC(CC(F)(F)F)[N+](=O)[O-]	-8.5	-13.8	>99
ON=C(CC1CCC1)OC(F)(F)F	O=NC(CC1CCC1)OC(F)(F)F	64.7	64.0	<1
ON=C(CC1CO1)c1ccc(Cl)cc1	O=NC(CC1CO1)c1ccc(Cl)cc1	79.8	77.0	<1